Calculated conformers (gas phase, atoms numbered as in the SMILES, hydrogens last, ±0.004 eV)

NS(=O)(=O)[C@@]1(CC(=O)c2ccccc2)C[C@@H](O)CCN1:

conformer: shape | energy above the lowest (eV)
1: H21-N1-S2-O3 -53°; N1-S2-C5-C6 161°; S2-C5-C6-C7 -178°; C5-C6-C7-O8 4°; C6-C7-C9-C10 -3°; hydrogen bond N1-H···O17 1.96 Å | 0.000
2: H21-N1-S2-O3 106°; N1-S2-C5-C6 -44°; S2-C5-C6-C7 -48°; C5-C6-C7-O8 100°; C6-C7-C9-C10 -38°; S2 on C5 equatorial; C6 on C5 axial; O17 on C16 equatorial; hydrogen bond N1-H···O8 2.13 Å | 0.015
3: H21-N1-S2-O3 126°; N1-S2-C5-C6 49°; S2-C5-C6-C7 65°; C5-C6-C7-O8 71°; C6-C7-C9-C10 -21°; S2 on C5 equatorial; C6 on C5 axial; O17 on C16 equatorial; hydrogen bond N20-H···O3 2.29 Å | 0.025
4: H21-N1-S2-O3 -168°; N1-S2-C5-C6 169°; S2-C5-C6-C7 -67°; C5-C6-C7-O8 -56°; C6-C7-C9-C10 154°; S2 on C5 axial; C6 on C5 equatorial; O17 on C16 axial; hydrogen bond N1-H···O17 2.08 Å; hydrogen bond N20-H···O8 2.15 Å | 0.047
5: H21-N1-S2-O3 -124°; N1-S2-C5-C6 -178°; S2-C5-C6-C7 -177°; C5-C6-C7-O8 -14°; C6-C7-C9-C10 7° | 0.070

NS(=O)(=O)C1(C[C@@H](NO)[C@@H]2CCC[C@@H](O)[C@@H]2B(O)O)CCCCC1:

1: H25-N1-S2-O3 121°; N1-S2-C5-C6 -169°; S2-C5-C6-C7 -50°; C5-C6-C7-N8 166°; C6-C7-N8-O9 46°; hydrogen bond O15-H···O19 1.95 Å; hydrogen bond O18-H···O4 1.89 Å | 0.000
2: H25-N1-S2-O3 46°; N1-S2-C5-C6 -56°; S2-C5-C6-C7 -168°; C5-C6-C7-N8 86°; C6-C7-N8-O9 177°; hydrogen bond O18-H···O15 1.90 Å; hydrogen bond O19-H···O9 1.92 Å | 0.163
3: H25-N1-S2-O3 131°; N1-S2-C5-C6 85°; S2-C5-C6-C7 -86°; C5-C6-C7-N8 56°; C6-C7-N8-O9 59°; S2 on C5 axial; C6 on C5 equatorial; C7 on C10 axial; O15 on C14 equatorial; B17 on C16 equatorial; hydrogen bond O9-H···O4 2.04 Å | 0.239